Calculated effects of one substituent (gas phase, 298.15 K, ±3 kJ/mol)

Bond dissociation enthalpy

substituent	molecule	product	bond dissociation enthalpy (kJ/mol)
bromo	CSN1CCC(Br)CC1	CSN1[CH]CC(Br)CC1 + [H]	388
tert-butyl	CSN1CCC(C(C)(C)C)CC1	CSN1[CH]CC(C(C)(C)C)CC1 + [H]	388
acetyl	CSN1CCC(C(C)=O)CC1	CSN1[CH]CC(C(C)=O)CC1 + [H]	387
methylthio	CSC1CCN(SC)CC1	CSC1C[CH]N(SC)CC1 + [H]	384
H	CSN1CCCCC1	CSN1[CH]CCCC1 + [H]	389
carbamoyl	CSN1CCC(C(N)=O)CC1	CSN1[CH]CC(C(N)=O)CC1 + [H]	388
acetamido	CSN1CCC(NC(C)=O)CC1	CSN1[CH]CC(NC(C)=O)CC1 + [H]	393
hydroxymethyl	CSN1CCC(CO)CC1	CSN1[CH]CC(CO)CC1 + [H]	388
phenyl	CSN1CCC(c2ccccc2)CC1	CSN1[CH]CC(c2ccccc2)CC1 + [H]	377
trifluoromethyl	CSN1CCC(C(F)(F)F)CC1	CSN1[CH]CC(C(F)(F)F)CC1 + [H]	390
fluoro	CSN1CCC(F)CC1	CSN1[CH]CC(F)CC1 + [H]	390
mercapto	CSN1CCC(S)CC1	CSN1[CH]CC(S)CC1 + [H]	388
isopropyl	CSN1CCC(C(C)C)CC1	CSN1[CH]CC(C(C)C)CC1 + [H]	395
methyl	CSN1CCC(C)CC1	CSN1[CH]CC(C)CC1 + [H]	388
vinyl	C=CC1CCN(SC)CC1	C=CC1C[CH]N(SC)CC1 + [H]	388
carboxy	CSN1CCC(C(=O)O)CC1	CSN1[CH]CC(C(=O)O)CC1 + [H]	388
amino	CSN1CCC(N)CC1	CSN1[CH]CC(N)CC1 + [H]	381
acetoxy	CSN1CCC(OC(C)=O)CC1	CSN1[CH]CC(OC(C)=O)CC1 + [H]	394
ethynyl	C#CC1CCN(SC)CC1	C#CC1C[CH]N(SC)CC1 + [H]	388
cyclopropyl	CSN1CCC(C2CC2)CC1	CSN1[CH]CC(C2CC2)CC1 + [H]	394
chloro	CSN1CCC(Cl)CC1	CSN1[CH]CC(Cl)CC1 + [H]	389
nitro	CSN1CCC([N+](=O)[O-])CC1	CSN1[CH]CC([N+](=O)[O-])CC1 + [H]	393
methoxy	COC1CCN(SC)CC1	COC1C[CH]N(SC)CC1 + [H]	393
methoxycarbonyl	COC(=O)C1CCN(SC)CC1	COC(=O)C1C[CH]N(SC)CC1 + [H]	389
benzyl	CSN1CCC(Cc2ccccc2)CC1	CSN1[CH]CC(Cc2ccccc2)CC1 + [H]	388
cyano	CSN1CCC(C#N)CC1	CSN1[CH]CC(C#N)CC1 + [H]	388
hydroxy	CSN1CCC(O)CC1	CSN1[CH]CC(O)CC1 + [H]	389
aminomethyl	CSN1CCC(CN)CC1	CSN1[CH]CC(CN)CC1 + [H]	389
methylsulfonyl	CSN1CCC(S(C)(=O)=O)CC1	CSN1[CH]CC(S(C)(=O)=O)CC1 + [H]	390
ethyl	CCC1CCN(SC)CC1	CCC1C[CH]N(SC)CC1 + [H]	388

Deprotonation enthalpy

substituent	molecule	product	deprotonation enthalpy (kJ/mol)
formyl	O=CCOC(=O)c1cccc(C(=O)O)c1	O=C[CH-]OC(=O)c1cccc(C(=O)O)c1	1464
carboxy	O=C(O)COC(=O)c1cccc(C(=O)O)c1	O=C(O)[CH-]OC(=O)c1cccc(C(=O)O)c1	1492
nitro	O=C(O)c1cccc(C(=O)OC[N+](=O)[O-])c1	O=C(O)c1cccc(C(=O)O[CH-][N+](=O)[O-])c1	1454
methylsulfonyl	CS(=O)(=O)COC(=O)c1cccc(C(=O)O)c1	CS(=O)(=O)[CH-]OC(=O)c1cccc(C(=O)O)c1	1494
acetyl	CC(=O)COC(=O)c1cccc(C(=O)O)c1	CC(=O)[CH-]OC(=O)c1cccc(C(=O)O)c1	1480
carbamoyl	NC(=O)COC(=O)c1cccc(C(=O)O)c1	NC(=O)[CH-]OC(=O)c1cccc(C(=O)O)c1	1518
cyano	N#CCOC(=O)c1cccc(C(=O)O)c1	N#C[CH-]OC(=O)c1cccc(C(=O)O)c1	1496
methoxycarbonyl	COC(=O)COC(=O)c1cccc(C(=O)O)c1	COC(=O)[CH-]OC(=O)c1cccc(C(=O)O)c1	1506

Hydrolysis of the C(=O)-N bond with O

substituent	molecule	product	reaction enthalpy (kJ/mol)
H	COC(=O)CC(=O)Nc1ccccc1	COC(=O)CC(=O)O + Nc1ccccc1	22
tert-butyl	COC(=O)CC(=O)Nc1cccc(C(C)(C)C)c1	CC(C)(C)c1cccc(N)c1 + COC(=O)CC(=O)O	24
acetoxy	COC(=O)CC(=O)Nc1cccc(OC(C)=O)c1	CC(=O)Oc1cccc(N)c1 + COC(=O)CC(=O)O	21
formyl	COC(=O)CC(=O)Nc1cccc(C=O)c1	COC(=O)CC(=O)O + Nc1cccc(C=O)c1	20
ethynyl	C#Cc1cccc(NC(=O)CC(=O)OC)c1	C#Cc1cccc(N)c1 + COC(=O)CC(=O)O	21
dimethylamino	COC(=O)CC(=O)Nc1cccc(N(C)C)c1	CN(C)c1cccc(N)c1 + COC(=O)CC(=O)O	25
vinyl	C=Cc1cccc(NC(=O)CC(=O)OC)c1	C=Cc1cccc(N)c1 + COC(=O)CC(=O)O	23
methoxy	COC(=O)CC(=O)Nc1cccc(OC)c1	COC(=O)CC(=O)O + COc1cccc(N)c1	24
aminomethyl	COC(=O)CC(=O)Nc1cccc(CN)c1	COC(=O)CC(=O)O + NCc1cccc(N)c1	22
nitro	COC(=O)CC(=O)Nc1cccc([N+](=O)[O-])c1	COC(=O)CC(=O)O + Nc1cccc([N+](=O)[O-])c1	19
cyclopropyl	COC(=O)CC(=O)Nc1cccc(C2CC2)c1	COC(=O)CC(=O)O + Nc1cccc(C2CC2)c1	24
methoxycarbonyl	COC(=O)CC(=O)Nc1cccc(C(=O)OC)c1	COC(=O)CC(=O)O + COC(=O)c1cccc(N)c1	21
methylthio	COC(=O)CC(=O)Nc1cccc(SC)c1	COC(=O)CC(=O)O + CSc1cccc(N)c1	28
ethyl	CCc1cccc(NC(=O)CC(=O)OC)c1	CCc1cccc(N)c1 + COC(=O)CC(=O)O	23
methylsulfonyl	COC(=O)CC(=O)Nc1cccc(S(C)(=O)=O)c1	COC(=O)CC(=O)O + CS(=O)(=O)c1cccc(N)c1	19
cyano	COC(=O)CC(=O)Nc1cccc(C#N)c1	COC(=O)CC(=O)O + N#Cc1cccc(N)c1	19
hydroxy	COC(=O)CC(=O)Nc1cccc(O)c1	COC(=O)CC(=O)O + Nc1cccc(O)c1	24
carboxy	COC(=O)CC(=O)Nc1cccc(C(=O)O)c1	COC(=O)CC(=O)O + Nc1cccc(C(=O)O)c1	20
mercapto	COC(=O)CC(=O)Nc1cccc(S)c1	COC(=O)CC(=O)O + Nc1cccc(S)c1	22
methyl	COC(=O)CC(=O)Nc1cccc(C)c1	COC(=O)CC(=O)O + Cc1cccc(N)c1	22
amino	COC(=O)CC(=O)Nc1cccc(N)c1	COC(=O)CC(=O)O + Nc1cccc(N)c1	24
acetyl	COC(=O)CC(=O)Nc1cccc(C(C)=O)c1	CC(=O)c1cccc(N)c1 + COC(=O)CC(=O)O	21
hydroxymethyl	COC(=O)CC(=O)Nc1cccc(CO)c1	COC(=O)CC(=O)O + Nc1cccc(CO)c1	21
fluoro	COC(=O)CC(=O)Nc1cccc(F)c1	COC(=O)CC(=O)O + Nc1cccc(F)c1	21
chloro	COC(=O)CC(=O)Nc1cccc(Cl)c1	COC(=O)CC(=O)O + Nc1cccc(Cl)c1	20
trifluoromethyl	COC(=O)CC(=O)Nc1cccc(C(F)(F)F)c1	COC(=O)CC(=O)O + Nc1cccc(C(F)(F)F)c1	20
bromo	COC(=O)CC(=O)Nc1cccc(Br)c1	COC(=O)CC(=O)O + Nc1cccc(Br)c1	20
isopropyl	COC(=O)CC(=O)Nc1cccc(C(C)C)c1	CC(C)c1cccc(N)c1 + COC(=O)CC(=O)O	23